# Deprotonation enthalpies, computed (isolated molecules, 298.15 K, ±0.02 eV)

## C#Cc1cc2ccc(S(C)(=O)=O)cc2o1

ion formed,atom,deprotonation enthalpy (eV)
[C-]#Cc1cc2ccc(S(C)(=O)=O)cc2o1,C,15.357
C#Cc1cc2ccc(S([CH2-])(=O)=O)cc2o1,C,15.627

## CC1CCC(C(N)=O)CC1

ion formed,atom,deprotonation enthalpy (eV)
CC1CCC(C([NH-])=O)CC1,N,15.586
CC1CC[C-](C(N)=O)CC1,C,16.254

## C=CCNC=CN(C)C

ion formed,atom,deprotonation enthalpy (eV)
C=CC[N-]C=CN(C)C,N,16.101

## NCc1cccc(S(=O)(=O)NCF)c1

ion formed,atom,deprotonation enthalpy (eV)
NCc1cccc(S(=O)(=O)[N-]CF)c1,N,14.479
[NH-]Cc1cccc(S(=O)(=O)NCF)c1,N,16.408

## CC(=O)C(O)C(=O)OCC1CC1

ion formed,atom,deprotonation enthalpy (eV)
CC(=O)[C-](O)C(=O)OCC1CC1,C,14.773
[CH2-]C(=O)C(O)C(=O)OCC1CC1,C,15.246
CC(=O)C([O-])C(=O)OCC1CC1,O,15.607

## NC(=O)Cc1cccc(-c2ccco2)c1

ion formed,atom,deprotonation enthalpy (eV)
NC(=O)[CH-]c1cccc(-c2ccco2)c1,C,15.367
[NH-]C(=O)Cc1cccc(-c2ccco2)c1,N,15.399

## CS(=O)(=O)c1cccc(F)c1

ion formed,atom,deprotonation enthalpy (eV)
[CH2-]S(=O)(=O)c1cccc(F)c1,C,15.592

## Cc1ccc(CC(CN)CO)cc1

ion formed,atom,deprotonation enthalpy (eV)
Cc1ccc(CC(CN)C[O-])cc1,O,15.915